## Heats of reaction, computed (isolated molecules, 298.15 K, ±3 kJ/mol)

reaction	heat of reaction (kJ/mol)
C=Cc1cccc(S(=O)(=O)NCC(C)(C)C)c1 + bromine (BrBr) ⇌ CC(C)(C)CNS(=O)(=O)c1cccc(C(Br)CBr)c1	-111.0
C=Cc1cccc(S(=O)(=O)NCC(C)(C)C)c1 + hydrogen bromide (Br) ⇌ CC(Br)c1cccc(S(=O)(=O)NCC(C)(C)C)c1	-69.8
C=Cc1cccc(S(=O)(=O)NCC(C)(C)C)c1 + methane (C) ⇌ C=Cc1cccc(S(=O)(=O)NC)c1 + neopentane (CC(C)(C)C)	20.0
C=Cc1cccc(S(=O)(=O)NCC(C)(C)C)c1 + hydrogen ([H][H]) ⇌ CCc1cccc(S(=O)(=O)NCC(C)(C)C)c1	-119.4
Oc1cccc(Br)c1 + chlorine (ClCl) ⇌ Oc1cc(Cl)cc(Br)c1 + hydrogen chloride (Cl)	-119.1
Oc1cccc(Br)c1 + chlorine (ClCl) ⇌ Oc1cc(Br)ccc1Cl + hydrogen chloride (Cl)	-125.9
Oc1cccc(Br)c1 + nitric acid (O[N+](=O)[O-]) ⇌ O=[N+]([O-])c1cc(O)cc(Br)c1 + water (O)	-120.5
Oc1cccc(Br)c1 + hydrogen chloride (Cl) ⇌ Oc1cccc(Cl)c1 + hydrogen bromide (Br)	4.5
C=CC1CC(O)OC1=O + methane (C) ⇌ ethylene (C=C) + CC1CC(O)OC1=O	16.4
C=CC1CC(O)OC1=O + water (O) ⇌ O=C1OC(O)CC1CCO	-37.3
C=CC1CC(O)OC1=O + hydrogen chloride (Cl) ⇌ CC(Cl)C1CC(O)OC1=O	-75.1
C=CC1CC(O)OC1=O + hydrogen ([H][H]) ⇌ CCC1CC(O)OC1=O	-131.1
C=Cc1ccc(P(C)(C)=O)cc1 + nitric acid (O[N+](=O)[O-]) ⇌ C=Cc1ccc(P(C)(C)=O)cc1[N+](=O)[O-] + water (O)	-110.6
C=Cc1ccc(P(C)(C)=O)cc1 + water (O) ⇌ CP(C)(=O)c1ccc(CCO)cc1	-31.3
C=Cc1ccc(P(C)(C)=O)cc1 + chlorine (ClCl) ⇌ C=Cc1ccc(P(C)(C)=O)c(Cl)c1 + hydrogen chloride (Cl)	-121.1
C=Cc1ccc(P(C)(C)=O)cc1 + methane (C) ⇌ ethylene (C=C) + Cc1ccc(P(C)(C)=O)cc1	28.0
CN(C)COC(=O)C(N)Br + methane (C) ⇌ CC(=O)OCN(C)C + NCBr	10.6
CN(C)COC(=O)C(N)Br + hydrogen chloride (Cl) ⇌ CN(C)COC(=O)C(N)Cl + hydrogen bromide (Br)	11.7
CN(C)COC(=O)C(N)Br + ammonia (N) ⇌ CN(C)COC(=O)C(N)N + hydrogen bromide (Br)	18.7
CN(C)COC(=O)C(N)Br + chlorine (ClCl) ⇌ CN(C)C(Cl)OC(=O)C(N)Br + hydrogen chloride (Cl)	-128.0
O=C1CC(C2CO2)C(=O)O1 + water (O) ⇌ O=C1CC(C(O)CO)C(=O)O1	-97.1
O=C1CC(C2CO2)C(=O)O1 + chlorine (ClCl) ⇌ O=C1CC(C2(Cl)CO2)C(=O)O1 + hydrogen chloride (Cl)	-127.1
O=C1CC(C2CO2)C(=O)O1 + chlorine (ClCl) ⇌ O=C1OC(=O)C(C2CO2)C1Cl + hydrogen chloride (Cl)	-100.7
BCC(=O)OC + chlorine (ClCl) ⇌ BCC(=O)OCCl + hydrogen chloride (Cl)	-118.9
BCC(=O)OC + chlorine (ClCl) ⇌ BC(Cl)C(=O)OC + hydrogen chloride (Cl)	-92.6
BCC(=O)OC + water (O) ⇌ BCC(=O)O + methanol (CO)	20.4
BCC(=O)OC + methane (C) ⇌ BCC + methyl formate (COC=O)	47.7
C=NOC(=O)CCCl ⇌ C=CC(=O)ON=C + hydrogen chloride (Cl)	60.2
C=NOC(=O)CCCl + chlorine (ClCl) ⇌ C=NOC(=O)C(Cl)CCl + hydrogen chloride (Cl)	-104.0
C=NOC(=O)CCCl + methane (C) ⇌ C=NOC=O + CCCCl	29.6
C=NOC(=O)CCCl + methane (C) ⇌ C=NOC(=O)CC + chloromethane (CCl)	14.7